## Isomers of C7H14BrNS, computed (gas phase, 298.15 K, from a machine-learned potential, ±0.2 kcal/mol)

isomer: enthalpy above the lowest of these (kcal/mol)
- CC(C)(C)[C@@H]1NCS[C@H]1Br: 0.0
- CC(C)(C)[C@@H]1NCS[C@@H]1Br: 1.0